Geometry and vibrations, calculated (gas phase, Å, at the energy minimum)

N#CC/N=C/CC(F)(F)F, C5H5F3N2:

Vibrational wavenumbers, cm⁻¹: 28, 63, 78, 79, 219, 281, 306, 334, 358, 378, 503, 542, 565, 600, 676, 839, 874, 947, 985, 1017, 1057, 1098, 1178, 1197, 1257, 1280, 1312, 1363, 1378, 1423, 1470, 1484, 1732, 2304, 3016, 3044, 3077, 3101, 3153
Zero-point energy: 267 kJ/mol
Entropy at 298.15 K (vibrations below 60 cm^-1 counted as 60): 417.1 J/(mol K)
Rotational constants (GHz): 4.222, 0.474, 0.469

15
N#CC/N=C/CC(F)(F)F C5H5F3N2
C 2.4446 -0.4297 0.0135
H 0.0747 0.4863 -1.1834
F 2.5739 0.5598 0.9020
H 1.0648 -1.8608 -0.6659
H 0.9186 -1.4702 1.0599
C 1.0748 -1.0548 0.0682
C -1.9576 1.0957 0.1806
F 3.3964 -1.3285 0.2687
F 2.6975 0.0908 -1.1964
C -3.2732 0.4571 0.0695
N -0.9581 0.1127 0.5726
H -2.0160 1.8559 0.9587
C -0.0015 -0.0620 -0.2398
N -4.3098 -0.0413 -0.0386
H -1.7292 1.5889 -0.7696

N#CC/N=C/CC(N)=O, C5H7N3O:

Vibrational wavenumbers, cm⁻¹: 14, 37, 75, 152, 213, 261, 344, 353, 367, 430, 514, 540, 567, 714, 740, 837, 848, 948, 978, 1024, 1060, 1091, 1152, 1244, 1261, 1361, 1362, 1392, 1428, 1439, 1482, 1624, 1731, 1762, 2304, 3016, 3018, 3048, 3092, 3097, 3529, 3702
Zero-point energy: 324 kJ/mol
Entropy at 298.15 K (vibrations below 60 cm^-1 counted as 60): 404.9 J/(mol K)
Rotational constants (GHz): 3.997, 0.716, 0.648

16
N#CC/N=C/CC(N)=O C5H7N3O
N -0.4419 -0.6376 0.2876
N 2.1238 0.4344 0.4041
H 0.7163 0.5132 -2.3419
C -0.5866 0.0839 -0.7467
C -1.9486 -1.0817 2.0957
H 1.4315 -0.1818 0.8001
H -1.5469 0.1134 -1.2740
C 1.8203 1.1851 -0.6723
C 0.4825 0.9315 -1.3589
C -1.6003 -1.4086 0.7089
H 0.0614 1.9152 -1.5707
H -1.3499 -2.4683 0.6679
H -2.4776 -1.2370 0.0773
N -2.2317 -0.8254 3.1861
H 2.9852 0.6360 0.8782
O 2.5624 2.0277 -1.1414

N#CC/N=C\CC(N)=O, C5H7N3O:

Vibrational wavenumbers, cm⁻¹: 50, 91, 118, 139, 206, 260, 347, 421, 430, 438, 504, 567, 609, 660, 746, 828, 888, 936, 979, 992, 1021, 1065, 1136, 1201, 1254, 1282, 1353, 1394, 1408, 1480, 1493, 1646, 1708, 1772, 2291, 3054, 3076, 3122, 3131, 3149, 3567, 3707
Zero-point energy: 326 kJ/mol
Entropy at 298.15 K (vibrations below 60 cm^-1 counted as 60): 394.7 J/(mol K)
Rotational constants (GHz): 2.632, 1.229, 0.900

16
N#CC/N=C\CC(N)=O C5H7N3O
O -1.1181 0.6026 -2.6480
H -0.0738 0.3522 2.5099
H 1.2883 0.0113 -2.9084
H -1.4081 1.6307 -0.3397
H 0.1567 -1.3343 2.9549
C 1.3605 -0.6701 1.3930
C -1.3281 -0.3998 0.2375
C 0.0815 -0.6525 2.1118
H 1.6566 0.1075 -1.2201
N -1.0394 -1.0815 1.2728
C -0.6652 0.8338 -0.3143
H 0.1861 1.1599 0.2762
N 2.3335 -0.6661 0.7684
C -0.2819 0.5705 -1.7673
H -2.1731 -0.7562 -0.3458
N 1.0246 0.2919 -1.9808